# Bond dissociation enthalpies of NCNC(=O)NCCl, calculated (isolated molecules, 298.15 K, from a machine-learned potential, ±0.5 kcal/mol)

| bond | radicals formed | bond dissociation enthalpy (kcal/mol) |
| --- | --- | --- |
| C-Cl | [CH2]NC(=O)NCN + [Cl] | 79.1 |
| C-N | [NH2] + [CH2]NC(=O)NCCl | 83.6 |
| C-N | [CH2]N + [NH]C(=O)NCCl | 88.6 |
| C-N | [NH]C(=O)NCN + [CH2]Cl | 90.0 |
| C-H | N[CH]NC(=O)NCCl + [H] | 92.9 |
| C-N | NCN[C]=O + [NH]CCl | 94.2 |
| C-H | NCNC(=O)N[CH]Cl + [H] | 95.0 |
| C-N | [NH]CN + O=[C]NCCl | 96.3 |
| N-H | [NH]CNC(=O)NCCl + [H] | 102.7 |
| N-H | NC[N]C(=O)NCCl + [H] | 103.4 |
| N-H | NCNC(=O)[N]CCl + [H] | 104.6 |